Geometry and vibrations of CCCc1ccc(N)cc1, C9H13N, calculated (isolated molecules, Å, at the energy minimum):

23
C9H13N
C 0.724 -0.105 -2.786
C 1.880 0.141 -1.828
C 1.509 1.082 -0.678
C 0.436 0.524 0.217
C -0.882 0.969 0.148
C -1.876 0.425 0.952
C -1.574 -0.589 1.860
N -2.580 -1.182 2.632
C -0.257 -1.044 1.937
C 0.726 -0.493 1.128
H -0.125 -0.552 -2.268
H 0.386 0.831 -3.233
H 1.017 -0.775 -3.593
H 2.725 0.567 -2.372
H 2.221 -0.809 -1.411
H 1.173 2.036 -1.091
H 2.403 1.291 -0.086
H -1.139 1.758 -0.548
H -2.893 0.787 0.875
H -2.246 -1.593 3.489
H -3.367 -0.580 2.808
H -0.004 -1.831 2.637
H 1.742 -0.859 1.211

Harmonic vibrations (cm^-1): 39, 71, 121, 191, 247, 261, 307, 340, 405, 413, 417, 485, 548, 647, 653, 723, 735, 808, 829, 833, 858, 881, 903, 950, 969, 1034, 1055, 1069, 1103, 1119, 1143, 1198, 1237, 1242, 1295, 1302, 1337, 1354, 1373, 1379, 1418, 1471, 1490, 1495, 1507, 1514, 1560, 1634, 1657, 1675, 3028, 3031, 3033, 3068, 3078, 3107, 3118, 3161, 3165, 3178, 3182, 3563, 3664
Zero-point energy: 126.8 kcal/mol
Entropy at 298.15 K (vibrations below 60 cm^-1 counted as 60): 408.1 J/(mol K)
Rotational constants (GHz): 3.096, 0.731, 0.684